Distorted molecules: calculated positions (Å) and forces (eV/Å, ±0.009); atoms in the order of the SMILES, hydrogens last

## C=C[C@@H]1CC[C@H](CC(=O)O)C1=O

Energy above the relaxed shape: 4.258 eV

atom x y z Fx Fy Fz
C1 1.709 -2.298 -1.198 0.386 1.382 0.122
C2 0.479 -2.023 -1.460 -5.311 -2.849 -1.063
C3 -0.178 -0.734 -1.806 4.376 2.266 2.709
C4 0.968 0.525 -1.632 -13.567 0.667 3.572
C5 0.908 0.722 -0.165 -1.280 2.765 3.487
C6 -0.624 0.678 0.230 -0.752 1.500 -1.879
C7 -1.068 0.469 1.720 2.345 4.686 -3.166
C8 -0.802 1.857 2.495 -1.714 -7.842 -0.130
O9 -0.518 2.833 1.972 1.089 4.779 -1.458
O10 -0.914 1.566 3.787 -0.471 -6.472 -3.506
C11 -1.177 -0.401 -0.767 0.246 0.255 1.429
O12 -2.202 -1.018 -0.643 -0.830 0.046 0.230
H13 2.386 -1.511 -1.104 1.337 0.865 0.127
H14 1.985 -3.255 -1.034 1.073 -2.722 0.503
H15 -0.350 -2.957 -1.558 2.342 2.421 0.416
H16 -0.517 -0.830 -2.750 -1.513 0.019 -3.079
H17 0.532 1.265 -2.261 0.168 1.122 0.034
H18 1.746 0.220 -1.882 12.237 -4.425 -4.573
H19 1.385 0.037 0.590 0.106 0.106 -1.565
H20 1.273 1.760 0.148 -0.260 -1.282 -0.447
H21 -1.124 1.691 -0.183 1.035 -2.007 0.907
H22 -2.018 0.153 1.570 -3.329 -0.554 0.569
H23 -0.506 -0.311 2.028 1.799 -2.304 1.851
H24 -0.884 2.297 4.216 0.490 7.575 4.907

## O[C@@H](Cc1ccco1)c1ccc(F)cc1

Energy above the relaxed shape: 0.286 eV

atom x y z Fx Fy Fz
O1 -1.271 1.192 0.394 -0.018 0.025 0.003
C2 -0.601 0.037 -0.075 0.028 -0.017 0.041
C3 0.796 0.405 -0.602 -0.011 0.005 -0.010
C4 0.716 1.371 -1.724 0.001 0.001 -0.016
C5 0.846 2.721 -1.806 0.005 0.009 0.009
C6 0.555 3.078 -3.164 0.009 0.003 0.016
C7 0.265 1.919 -3.798 -0.012 -0.043 -0.018
O8 0.353 0.866 -2.939 -0.001 0.032 -0.001
C9 -0.500 -0.950 1.055 -0.006 -0.012 -0.018
C10 -0.397 -2.312 0.775 -0.004 -0.030 -0.022
C11 -0.248 -3.243 1.796 -0.054 0.314 -0.426
C12 -0.209 -2.785 3.100 -0.502 3.255 -3.668
F13 -0.082 -3.607 4.015 0.611 -3.956 4.421
C14 -0.315 -1.444 3.415 -0.056 0.395 -0.361
C15 -0.460 -0.526 2.381 0.000 0.035 0.048
H16 -1.192 1.869 -0.286 0.005 0.002 -0.008
H17 -1.167 -0.420 -0.893 -0.011 -0.007 -0.026
H18 1.363 0.849 0.217 0.006 0.007 0.010
H19 1.311 -0.501 -0.922 -0.001 -0.008 -0.002
H20 1.132 3.375 -1.000 -0.007 -0.008 -0.014
H21 0.565 4.059 -3.602 0.001 0.008 -0.004
H22 -0.006 1.677 -4.809 0.007 0.008 0.015
H23 -0.442 -2.652 -0.252 0.000 0.012 -0.006
H24 -0.175 -4.301 1.594 0.007 -0.014 0.021
H25 -0.290 -1.134 4.449 0.004 -0.011 0.026
H26 -0.560 0.527 2.600 -0.001 -0.001 -0.011